## Conformers of CCc1ccnc(N)c1O[C@]1(CCO)OC[C@@H]([P@@](C)CC=O)CS1 (computed, gas phase, atoms numbered as in the SMILES, hydrogens last, ±0.004 eV)

conformer	shape	relative energy (eV)
1	C1-C2-C3-C4 -99°; N6-C7-N8-H32 -14°; C7-C9-O10-C11 -81°; C9-O10-C11-C12 160°; O10-C11-C12-C13 -55°; hydrogen bond N8-H···O14 2.26 Å; hydrogen bond N8-H···O15 2.20 Å	0.000
2	C1-C2-C3-C4 -100°; N6-C7-N8-H32 -157°; C7-C9-O10-C11 -83°; C9-O10-C11-C12 -149°; O10-C11-C12-C13 -62°; O10 on C11 equatorial; C12 on C11 axial; P18 on C17 equatorial; hydrogen bond N8-H···O15 1.98 Å	0.013
3	C1-C2-C3-C4 -102°; N6-C7-N8-H32 -156°; C7-C9-O10-C11 -84°; C9-O10-C11-C12 -149°; O10-C11-C12-C13 -62°; O10 on C11 equatorial; C12 on C11 axial; P18 on C17 equatorial; hydrogen bond N8-H···O15 2.00 Å	0.018
4	C1-C2-C3-C4 -81°; N6-C7-N8-H32 -15°; C7-C9-O10-C11 -88°; C9-O10-C11-C12 -168°; O10-C11-C12-C13 61°; hydrogen bond N8-H···O15 2.05 Å	0.044
5	C1-C2-C3-C4 -103°; N6-C7-N8-H32 -156°; C7-C9-O10-C11 -84°; C9-O10-C11-C12 -147°; O10-C11-C12-C13 -63°; O10 on C11 equatorial; C12 on C11 axial; P18 on C17 equatorial; hydrogen bond N8-H···O15 2.00 Å	0.105